Computed heats of reaction (gas phase, 298.15 K, machine-learned potential, ±0.6 kcal/mol)

reaction	heat of reaction (kcal/mol)
NNC1CC(Cl)C1N + water (O) ⇌ NNC1CC(O)C1N + hydrogen chloride (Cl)	5.1
NNC1CC(Cl)C1N + chlorine (ClCl) ⇌ NNC1(Cl)CC(Cl)C1N + hydrogen chloride (Cl)	-36.3
NNC1CC(Cl)C1N + hydrogen ([H][H]) ⇌ NCC(CCCl)NN	-27.1
NNC1CC(Cl)C1N + chlorine (ClCl) ⇌ NNC1C(N)C(Cl)C1Cl + hydrogen chloride (Cl)	-28.8
NNC1CC(Cl)C1N ⇌ NNC1CC=C1N + hydrogen chloride (Cl)	15.5
NNC1CC(Cl)C1N + hydrogen ([H][H]) ⇌ CC(NN)C(N)CCl	-30.0
NNC1CC(Cl)C1N ⇌ NNC1C=CC1N + hydrogen chloride (Cl)	23.1
C=CS(=O)(=O)CCC#N + chlorine (ClCl) ⇌ C=CS(=O)(=O)CC(Cl)C#N + hydrogen chloride (Cl)	-22.1
C=CS(=O)(=O)CCC#N + hydrogen chloride (Cl) ⇌ CC(Cl)S(=O)(=O)CCC#N	-16.5
C=CS(=O)(=O)CCC#N + water (O) ⇌ C=CS(=O)(=O)CCC(N)=O	-20.5
C=CS(=O)(=O)CCC#N + methane (C) ⇌ C=CS(C)(=O)=O + CCC#N	0.6
C=CS(=O)(=O)CCC#N + bromine (BrBr) ⇌ N#CCCS(=O)(=O)C(Br)CBr	-24.0
C=CS(=O)(=O)CCC#N + hydrogen bromide (Br) ⇌ CC(Br)S(=O)(=O)CCC#N	-18.4
C=CS(=O)(=O)CCC#N + methane (C) ⇌ hydrogen cyanide (C#N) + C=CS(=O)(=O)CCC	7.1
C=CS(=O)(=O)CCC#N + hydrogen chloride (Cl) ⇌ N#CCCS(=O)(=O)CCCl	-15.9
CC1CCCC(O)N1 ⇌ CC1CCCC(=O)N1 + hydrogen ([H][H])	2.1
CC1CCCC(O)N1 + chlorine (ClCl) ⇌ CC1(Cl)CCCC(O)N1 + hydrogen chloride (Cl)	-33.1
CC1CCCC(O)N1 + chlorine (ClCl) ⇌ CC1CCCC(O)(Cl)N1 + hydrogen chloride (Cl)	-36.7
CC1CCCC(O)N1 ⇌ CC1CCC=CN1 + water (O)	10.9